Calculated positions (Å), relaxed molecules. Atoms in the order of the SMILES, hydrogens last

**N#Cc1ccc(N[C@@H](C(N)=O)C(=O)O)cc1**

Bonds of each atom but hydrogen, with their lengths:
N1: C2 1.158
C2: N1 1.158, C3 1.432
C3: C2 1.432, C4 1.394, C16 1.399
C4: C3 1.394, C5 1.387, H17 1.080
C5: C4 1.387, C6 1.399, H18 1.080
C6: C5 1.399, N7 1.392, C15 1.401
N7: C6 1.392, C8 1.435, H19 1.013
C8: N7 1.435, C9 1.527, C12 1.539, H20 1.098
C9: C8 1.527, N10 1.336, O11 1.227
N10: C9 1.336, H21 1.006, H22 1.004
O11: C9 1.227
C12: C8 1.539, O13 1.201, O14 1.322
O13: C12 1.201
O14: C12 1.322, H23 0.981
C15: C6 1.401, C16 1.381, H24 1.082
C16: C3 1.399, C15 1.381, H25 1.080

Double bonds: C9=O11, C12=O13
Triple bond: N1#C2
Aromatic bonds: C3:C4, C3:C16, C4:C5, C5:C6, C6:C15, C15:C16

Angles: N1–C2–C3 180°, C2–C3–C4 120°, C2–C3–C16 120°, C4–C3–C16 119°, C3–C4–C5 120°, C4–C5–C6 120°, C5–C6–N7 122°, C5–C6–C15 119°, N7–C6–C15 119°, C6–N7–C8 120°, N7–C8–C9 115°, N7–C8–C12 109°, C9–C8–C12 110°, C8–C9–N10 116°, C8–C9–O11 119°, N10–C9–O11 125°, C8–C12–O13 121°, C8–C12–O14 115°, O13–C12–O14 124°, C6–C15–C16 121°, C3–C16–C15 120°

atom x y z
N1 2.621 -5.175 -0.771
C2 2.096 -4.143 -0.743
C3 1.448 -2.867 -0.708
C4 1.130 -2.273 0.512
C5 0.507 -1.034 0.549
C6 0.185 -0.371 -0.640
N7 -0.403 0.891 -0.645
C8 -1.197 1.323 0.470
C9 -0.445 2.139 1.519
N10 0.850 2.353 1.272
O11 -1.041 2.540 2.514
C12 -2.400 2.128 -0.054
O13 -2.667 2.149 -1.225
O14 -3.119 2.743 0.870
C15 0.509 -0.972 -1.863
C16 1.132 -2.204 -1.899
H17 1.375 -2.781 1.433
H18 0.288 -0.586 1.507
H19 -0.866 1.132 -1.513
H20 -1.630 0.477 1.020
H21 1.238 2.045 0.397
H22 1.386 2.910 1.912
H23 -2.633 2.704 1.721
H24 0.262 -0.464 -2.786
H25 1.374 -2.662 -2.847

**N#C[C@@H]1C[C@H]1/C=C/c1ccccc1**

Bonds of each atom but hydrogen, with their lengths:
N1: C2 1.158
C2: N1 1.158, C3 1.438
C3: C2 1.438, C4 1.512, C5 1.523, H14 1.079
C4: C3 1.512, C5 1.492, H15 1.078, H16 1.078
C5: C3 1.523, C4 1.492, C6 1.479, H17 1.082
C6: C5 1.479, C7 1.338, H18 1.084
C7: C6 1.338, C8 1.466, H19 1.086
C8: C7 1.466, C9 1.401, C13 1.397
C9: C8 1.401, C10 1.387, H20 1.081
C10: C9 1.387, C11 1.392, H21 1.080
C11: C10 1.392, C12 1.389, H22 1.080
C12: C11 1.389, C13 1.390, H23 1.080
C13: C8 1.397, C12 1.390, H24 1.083

Double bond: C6=C7
Triple bond: N1#C2
Aromatic bonds: C8:C9, C8:C13, C9:C10, C10:C11, C11:C12, C12:C13

Angles: N1–C2–C3 179°, C2–C3–C4 119°, C2–C3–C5 119°, C4–C3–C5 59°, C3–C4–C5 61°, C3–C5–C4 60°, C3–C5–C6 119°, C4–C5–C6 122°, C5–C6–C7 124°, C6–C7–C8 127°, C7–C8–C9 123°, C7–C8–C13 119°, C9–C8–C13 118°, C8–C9–C10 121°, C9–C10–C11 120°, C10–C11–C12 120°, C11–C12–C13 120°, C8–C13–C12 121°

atom x y z
N1 -5.147 -0.627 -2.683
C2 -4.282 -0.575 -1.915
C3 -3.204 -0.480 -0.968
C4 -3.127 0.736 -0.072
C5 -2.139 0.588 -1.180
C6 -0.723 0.238 -0.935
C7 -0.091 0.415 0.231
C8 1.305 0.080 0.530
C9 2.150 -0.565 -0.382
C10 3.468 -0.842 -0.051
C11 3.971 -0.487 1.198
C12 3.143 0.148 2.115
C13 1.823 0.426 1.780
H14 -2.873 -1.419 -0.552
H15 -2.800 0.555 0.939
H16 -3.903 1.475 -0.185
H17 -2.319 1.203 -2.052
H18 -0.193 -0.182 -1.782
H19 -0.639 0.865 1.053
H20 1.777 -0.856 -1.354
H21 4.105 -1.340 -0.767
H22 4.998 -0.706 1.452
H23 3.522 0.427 3.087
H24 1.179 0.922 2.496

**Cc1ccc(C2=C[C@@H]([S@@](C)=O)C2)cc1**

Bonds of each atom but hydrogen, with their lengths:
C1: C2 1.502, H15 1.090, H16 1.088, H17 1.089
C2: C1 1.502, C3 1.392, C14 1.398
C3: C2 1.392, C4 1.391, H18 1.083
C4: C3 1.391, C5 1.394, H19 1.082
C5: C4 1.394, C6 1.455, C13 1.399
C6: C5 1.455, C7 1.350, C12 1.516
C7: C6 1.350, C8 1.506, H20 1.079
C8: C7 1.506, S9 1.804, C12 1.559, H21 1.091
S9: C8 1.804, C10 1.798, O11 1.483
C10: S9 1.798, H22 1.087, H23 1.089, H24 1.088
O11: S9 1.483
C12: C6 1.516, C8 1.559, H25 1.090, H26 1.092
C13: C5 1.399, C14 1.384, H27 1.081
C14: C2 1.398, C13 1.384, H28 1.083

Double bonds: C6=C7, S9=O11
Aromatic bonds: C2:C3, C2:C14, C3:C4, C4:C5, C5:C13, C13:C14

Angles: C1–C2–C3 121°, C1–C2–C14 121°, C3–C2–C14 118°, C2–C3–C4 121°, C3–C4–C5 121°, C4–C5–C6 120°, C4–C5–C13 119°, C6–C5–C13 121°, C5–C6–C7 135°, C5–C6–C12 130°, C7–C6–C12 94°, C6–C7–C8 94°, C7–C8–S9 113°, C7–C8–C12 87°, S9–C8–C12 113°, C8–S9–C10 96°, C8–S9–O11 107°, C10–S9–O11 106°, C6–C12–C8 86°, C5–C13–C14 121°, C2–C14–C13 121°

atom x y z
C1 -0.983 -4.959 -0.668
C2 -0.699 -3.519 -0.350
C3 -1.419 -2.492 -0.954
C4 -1.130 -1.159 -0.681
C5 -0.108 -0.821 0.205
C6 0.192 0.577 0.472
C7 1.121 1.242 1.191
C8 0.590 2.599 0.811
S9 1.738 3.548 -0.206
C10 0.641 4.950 -0.459
O11 2.823 4.019 0.688
C12 -0.488 1.839 -0.020
C13 0.613 -1.851 0.819
C14 0.318 -3.175 0.546
H15 -0.247 -5.350 -1.371
H16 -1.967 -5.077 -1.118
H17 -0.939 -5.576 0.228
H18 -2.214 -2.736 -1.647
H19 -1.700 -0.375 -1.161
H20 1.958 0.954 1.808
H21 0.240 3.247 1.616
H22 1.168 5.664 -1.087
H23 0.427 5.393 0.512
H24 -0.271 4.619 -0.952
H25 -1.509 1.997 0.326
H26 -0.438 2.009 -1.098
H27 1.403 -1.607 1.516
H28 0.883 -3.961 1.032

**C#C[C@@H](O)[C@H](O)COc1ccccc1**

Bonds of each atom but hydrogen, with their lengths:
C1: C2 1.204, H15 1.062
C2: C1 1.204, C3 1.462
C3: C2 1.462, O4 1.413, C5 1.534, H16 1.095
O4: C3 1.413, H17 0.964
C5: C3 1.534, O6 1.418, C7 1.512, H18 1.091
O6: C5 1.418, H19 0.963
C7: C5 1.512, O8 1.421, H20 1.092, H21 1.092
O8: C7 1.421, C9 1.366
C9: O8 1.366, C10 1.394, C14 1.390
C10: C9 1.394, C11 1.384, H22 1.080
C11: C10 1.384, C12 1.394, H23 1.081
C12: C11 1.394, C13 1.387, H24 1.080
C13: C12 1.387, C14 1.394, H25 1.081
C14: C9 1.390, C13 1.394, H26 1.079

Triple bond: C1#C2
Aromatic bonds: C9:C10, C9:C14, C10:C11, C11:C12, C12:C13, C13:C14

Angles: C1–C2–C3 177°, C2–C3–O4 109°, C2–C3–C5 111°, O4–C3–C5 109°, C3–C5–O6 109°, C3–C5–C7 113°, O6–C5–C7 111°, C5–C7–O8 106°, C7–O8–C9 118°, O8–C9–C10 116°, O8–C9–C14 124°, C10–C9–C14 120°, C9–C10–C11 120°, C10–C11–C12 120°, C11–C12–C13 119°, C12–C13–C14 121°, C9–C14–C13 119°

atom x y z
C1 0.689 0.890 -3.986
C2 0.155 1.461 -3.070
C3 -0.503 2.094 -1.928
O4 -1.149 3.274 -2.361
C5 -1.537 1.150 -1.300
O6 -2.267 1.867 -0.319
C7 -0.927 -0.099 -0.705
O8 -0.164 0.330 0.414
C9 0.397 -0.633 1.204
C10 1.044 -0.175 2.351
C11 1.642 -1.079 3.212
C12 1.601 -2.446 2.941
C13 0.959 -2.892 1.795
C14 0.354 -1.993 0.918
H15 1.166 0.408 -4.803
H16 0.254 2.327 -1.172
H17 -1.767 3.498 -1.656
H18 -2.248 0.867 -2.077
H19 -1.747 1.827 0.491
H20 -0.293 -0.603 -1.438
H21 -1.719 -0.775 -0.377
H22 1.068 0.887 2.547
H23 2.140 -0.718 4.101
H24 2.065 -3.151 3.615
H25 0.922 -3.949 1.572
H26 -0.136 -2.363 0.031

**C#CCCC(=O)/C=C/N**

Bonds of each atom but hydrogen, with their lengths:
C1: C2 1.206, H10 1.060
C2: C1 1.206, C3 1.461
C3: C2 1.461, C4 1.522, H11 1.089, H12 1.090
C4: C3 1.522, C5 1.514, H13 1.092, H14 1.093
C5: C4 1.514, O6 1.220, C7 1.464
O6: C5 1.220
C7: C5 1.464, C8 1.347, H15 1.081
C8: C7 1.347, N9 1.359, H16 1.083
N9: C8 1.359, H17 1.000, H18 1.003

Double bonds: C5=O6, C7=C8
Triple bond: C1#C2

Angles: C1–C2–C3 179°, C2–C3–C4 112°, C3–C4–C5 112°, C4–C5–O6 121°, C4–C5–C7 116°, O6–C5–C7 123°, C5–C7–C8 119°, C7–C8–N9 126°

atom x y z
C1 -1.428 3.709 -2.056
C2 -1.119 3.005 -1.127
C3 -0.739 2.124 -0.025
C4 -0.311 0.751 -0.524
C5 0.076 -0.181 0.605
O6 0.003 0.178 1.769
C7 0.531 -1.513 0.201
C8 0.880 -2.406 1.147
N9 1.276 -3.689 0.939
H10 -1.701 4.339 -2.864
H11 -1.572 2.018 0.668
H12 0.073 2.575 0.545
H13 -1.115 0.283 -1.096
H14 0.535 0.836 -1.211
H15 0.573 -1.756 -0.852
H16 0.810 -2.102 2.184
H17 1.716 -4.187 1.686
H18 1.514 -3.984 0.010

**CC(=O)COC(=N)CC#N**

Bonds of each atom but hydrogen, with their lengths:
C1: C2 1.501, H11 1.085, H12 1.090, H13 1.090
C2: C1 1.501, O3 1.207, C4 1.522
O3: C2 1.207
C4: C2 1.522, O5 1.413, H14 1.090, H15 1.089
O5: C4 1.413, C6 1.347
C6: O5 1.347, N7 1.261, C8 1.510
N7: C6 1.261, H16 1.016
C8: C6 1.510, C9 1.458, H17 1.089, H18 1.089
C9: C8 1.458, N10 1.155
N10: C9 1.155

Double bonds: C2=O3, C6=N7
Triple bond: C9#N10

Angles: C1–C2–O3 124°, C1–C2–C4 115°, O3–C2–C4 121°, C2–C4–O5 112°, C4–O5–C6 114°, O5–C6–N7 122°, O5–C6–C8 108°, N7–C6–C8 129°, C6–C8–C9 112°, C8–C9–N10 178°

atom x y z
C1 -1.405 -0.467 -2.668
C2 -0.591 0.264 -1.640
O3 -0.896 1.341 -1.189
C4 0.674 -0.452 -1.190
O5 1.239 0.157 -0.047
C6 0.527 -0.012 1.084
N7 -0.459 -0.795 1.145
C8 1.117 0.874 2.155
C9 0.478 0.670 3.450
N10 -0.055 0.482 4.457
H11 -2.130 0.206 -3.114
H12 -0.767 -0.900 -3.439
H13 -1.925 -1.287 -2.172
H14 1.423 -0.367 -1.978
H15 0.458 -1.504 -1.008
H16 -0.870 -0.801 2.074
H17 0.998 1.911 1.845
H18 2.185 0.678 2.237

**CC(C)(C)/C=C/OCc1ccc(F)cc1**

Bonds of each atom but hydrogen, with their lengths:
C1: C2 1.524, H16 1.091, H17 1.091, H18 1.091
C2: C1 1.524, C3 1.532, C4 1.531, C5 1.507
C3: C2 1.532, H19 1.092, H20 1.090, H21 1.090
C4: C2 1.531, H22 1.092, H23 1.091, H24 1.092
C5: C2 1.507, C6 1.333, H25 1.084
C6: C5 1.333, O7 1.364, H26 1.080
O7: C6 1.364, C8 1.415
C8: O7 1.415, C9 1.509, H27 1.089, H28 1.094
C9: C8 1.509, C10 1.391, C15 1.393
C10: C9 1.391, C11 1.392, H29 1.082
C11: C10 1.392, C12 1.381, H30 1.079
C12: C11 1.381, F13 1.344, C14 1.383
F13: C12 1.344
C14: C12 1.383, C15 1.389, H31 1.080
C15: C9 1.393, C14 1.389, H32 1.081

Double bond: C5=C6
Aromatic bonds: C9:C10, C9:C15, C10:C11, C11:C12, C12:C14, C14:C15

Angles: C1–C2–C3 109°, C1–C2–C4 109°, C1–C2–C5 113°, C3–C2–C4 109°, C3–C2–C5 108°, C4–C2–C5 109°, C2–C5–C6 125°, C5–C6–O7 128°, C6–O7–C8 117°, O7–C8–C9 113°, C8–C9–C10 120°, C8–C9–C15 120°, C10–C9–C15 119°, C9–C10–C11 121°, C10–C11–C12 118°, C11–C12–F13 119°, C11–C12–C14 122°, F13–C12–C14 119°, C12–C14–C15 119°, C9–C15–C14 121°

atom x y z
C1 1.862 -2.363 1.446
C2 1.470 -0.890 1.448
C3 2.450 -0.107 0.569
C4 1.551 -0.352 2.879
C5 0.076 -0.655 0.925
C6 -0.753 -1.607 0.496
O7 -2.021 -1.453 0.017
C8 -2.536 -0.135 -0.010
C9 -1.923 0.724 -1.088
C10 -1.749 2.089 -0.888
C11 -1.216 2.897 -1.888
C12 -0.855 2.307 -3.083
F13 -0.329 3.075 -4.053
C14 -1.009 0.952 -3.315
C15 -1.549 0.163 -2.307
H16 1.833 -2.781 0.439
H17 1.203 -2.952 2.085
H18 2.880 -2.472 1.823
H19 3.468 -0.197 0.953
H20 2.188 0.951 0.545
H21 2.432 -0.480 -0.455
H22 1.269 0.702 2.913
H23 0.880 -0.905 3.538
H24 2.568 -0.442 3.267
H25 -0.228 0.385 0.890
H26 -0.485 -2.653 0.488
H27 -3.602 -0.262 -0.193
H28 -2.412 0.339 0.968
H29 -2.022 2.532 0.061
H30 -1.070 3.957 -1.746
H31 -0.706 0.534 -4.264
H32 -1.670 -0.900 -2.461

**F[C@@H]1CCC=C1[SiH3]**

Bonds of each atom but hydrogen, with their lengths:
F1: C2 1.396
C2: F1 1.396, C3 1.528, C6 1.508, H8 1.093
C3: C2 1.528, C4 1.536, H9 1.088, H10 1.089
C4: C3 1.536, C5 1.506, H11 1.090, H12 1.092
C5: C4 1.506, C6 1.339, H13 1.083
C6: C2 1.508, C5 1.339, Si7 1.856
Si7: C6 1.856, H14 1.473, H15 1.476, H16 1.476

Double bond: C5=C6

Angles: F1–C2–C3 111°, F1–C2–C6 111°, C3–C2–C6 105°, C2–C3–C4 105°, C3–C4–C5 103°, C4–C5–C6 113°, C2–C6–C5 109°, C2–C6–Si7 125°, C5–C6–Si7 126°

atom x y z
F1 1.014 0.017 -1.997
C2 0.015 -0.354 -1.095
C3 -1.187 0.583 -1.200
C4 -1.670 0.776 0.245
C5 -0.459 0.392 1.054
C6 0.487 -0.221 0.331
Si7 2.104 -0.870 0.970
H8 -0.229 -1.391 -1.340
H9 -1.958 0.206 -1.869
H10 -0.817 1.525 -1.602
H11 -2.004 1.793 0.452
H12 -2.506 0.114 0.481
H13 -0.391 0.575 2.119
H14 3.241 -0.154 0.366
H15 2.231 -2.306 0.652
H16 2.129 -0.685 2.434